Isomers of C7H15N3 (computed, gas phase, 298.15 K, ±0.2 kcal/mol):

isomer: ΔH relative to the lowest isomer listed (kcal/mol)
C1C[C@H]2NCN[C@@H]2CCN1: 0.0
C1C[C@H]2NCN[C@H]2CCN1: 1.2